**Electron affinities of radicals, computed (gas phase, 298.15 K, ±0.02 eV)**

| radical | anion | electron affinity (eV) |
| --- | --- | --- |
| CN([CH]C=O)C(=O)CC1CC1 | CN([CH-]C=O)C(=O)CC1CC1 | 2.112 |
| CN(CC=O)C(=O)[CH]C1CC1 | CN(CC=O)C(=O)[CH-]C1CC1 | 1.673 |
| CN([CH]C=O)C(=O)CCN | CN([CH-]C=O)C(=O)CCN | 1.986 |
| CN(CC=O)C(=O)[CH]CN | CN(CC=O)C(=O)[CH-]CN | 2.014 |
| CN(CC=O)C(=O)CC[NH] | CN(CC=O)C(=O)CC[NH-] | 1.287 |
| CN([CH]C=O)C(=O)CCO | CN([CH-]C=O)C(=O)CCO | 2.305 |
| CN(CC=O)C(=O)[CH]CO | CN(CC=O)C(=O)[CH-]CO | 2.122 |
| CN(CC=O)C(=O)CC[O] | CN(CC=O)C(=O)CC[O-] | 2.528 |
| CN([CH]C=O)C(=O)CCc1ccccc1 | CN([CH-]C=O)C(=O)CCc1ccccc1 | 2.188 |
| CN(CC=O)C(=O)[CH]Cc1ccccc1 | CN(CC=O)C(=O)[CH-]Cc1ccccc1 | 1.989 |